Bond strengths, calculated (gas phase, 298.15 K, some bonds left out, ±0.5 kcal/mol)

NCc1nc2ccc(Br)cc2[nH]1:

bond: radicals formed, bond dissociation enthalpy (kcal/mol)
- C-N: [NH2] (amino radical) + [CH2]c1nc2ccc(Br)cc2[nH]1, 75.8
- C-C: [CH2]N + Brc1ccc2n[c][nH]c2c1, 103.9
- C-Br: NCc1nc2cc[c]cc2[nH]1 + [Br] (bromine atom), 82.5
- N-H: [NH]Cc1nc2ccc(Br)cc2[nH]1 + [H] (hydrogen atom), 100.1
- C-H: N[CH]c1nc2ccc(Br)cc2[nH]1 + [H] (hydrogen atom), 80.5
- C-H: NCc1nc2[c]cc(Br)cc2[nH]1 + [H] (hydrogen atom), 114.5
- C-H: NCc1nc2c[c]c(Br)cc2[nH]1 + [H] (hydrogen atom), 114.2
- C-H: NCc1nc2ccc(Br)[c]c2[nH]1 + [H] (hydrogen atom), 114.6
- N-H: NCC1=Nc2ccc(Br)cc2[N]1 + [H] (hydrogen atom), 101.3

C=COC(C=CN)S(C)(=O)=O:

- C-O: C=C[O] + CS(=O)(=O)[CH]C=CN, 46.5
- C-C: C=CO[CH]S(C)(=O)=O + [CH]=CN, 104.9
- C-N: [CH]=CC(OC=C)S(C)(=O)=O + [NH2] (amino radical), 107.1
- C-S: C=CO[CH]C=CN + C[S](=O)=O, 54.4
- C-H: [CH]=COC(C=CN)S(C)(=O)=O + [H] (hydrogen atom), 114.4
- C-H: C=[C]OC(C=CN)S(C)(=O)=O + [H] (hydrogen atom), 110.4
- C-H: C=CO[C](C=CN)S(C)(=O)=O + [H] (hydrogen atom), 82.8
- C-H: C=COC([C]=CN)S(C)(=O)=O + [H] (hydrogen atom), 114.1
- C-H: C=COC(C=[C]N)S(C)(=O)=O + [H] (hydrogen atom), 106.5
- N-H: C=COC(C=C[NH])S(C)(=O)=O + [H] (hydrogen atom), 92.9
- C-H: [CH2]S(=O)(=O)C(C=CN)OC=C + [H] (hydrogen atom), 105.0

N#CC1CC(C(N)=O)CCC1CO:

- C-C: [C]#N + NC(=O)C1C[CH]C(CO)CC1, 121.8
- C-C: N#CC1C[CH]CCC1CO + N[C]=O, 87.1
- C-N: N#CC1CC([C]=O)CCC1CO + [NH2] (amino radical), 99.4
- C-C: N#CC1[CH]CCC(C(N)=O)C1 + [CH2]O, 88.5
- C-O: [CH2]C1CCC(C(N)=O)CC1C#N + [OH] (hydroxyl radical), 95.5
- C-H: N#C[C]1CC(C(N)=O)CCC1CO + [H] (hydrogen atom), 91.2
- C-H: N#CC1[CH]C(C(N)=O)CCC1CO + [H] (hydrogen atom), 101.4
- C-H: N#CC1C[C](C(N)=O)CCC1CO + [H] (hydrogen atom), 94.5
- N-H: N#CC1CC(C([NH])=O)CCC1CO + [H] (hydrogen atom), 114.2
- C-H: N#CC1CC(C(N)=O)[CH]CC1CO + [H] (hydrogen atom), 100.3
- C-H: N#CC1CC(C(N)=O)C[CH]C1CO + [H] (hydrogen atom), 99.5
- C-H: N#CC1CC(C(N)=O)CC[C]1CO + [H] (hydrogen atom), 99.6
- C-H: N#CC1CC(C(N)=O)CCC1[CH]O + [H] (hydrogen atom), 95.4
- O-H: N#CC1CC(C(N)=O)CCC1C[O] + [H] (hydrogen atom), 105.6

CC(=O)OCNS(=O)(=O)CC=O:

- C-C: [CH3] (methyl radical) + O=[C]OCNS(=O)(=O)CC=O, 97.8
- C-O: C[C]=O (acetyl radical) + [O]CNS(=O)(=O)CC=O, 103.3
- C-O: CC([O])=O + [CH2]NS(=O)(=O)CC=O, 89.4
- C-N: [CH2]OC(C)=O + [NH]S(=O)(=O)CC=O, 94.7
- N-S: CC(=O)OC[NH] + O=CC[S](=O)=O, 79.9
- C-S: CC(=O)OCN[S](=O)=O + [CH2]C=O, 66.2
- C-C: [CH2]S(=O)(=O)NCOC(C)=O + [CH]=O (formyl radical), 83.8
- C-H: [CH2]C(=O)OCNS(=O)(=O)CC=O + [H] (hydrogen atom), 98.8
- C-H: CC(=O)O[CH]NS(=O)(=O)CC=O + [H] (hydrogen atom), 100.7
- N-H: CC(=O)OC[N]S(=O)(=O)CC=O + [H] (hydrogen atom), 109.0
- C-H: CC(=O)OCNS(=O)(=O)[CH]C=O + [H] (hydrogen atom), 98.1
- C-H: CC(=O)OCNS(=O)(=O)C[C]=O + [H] (hydrogen atom), 92.5

O=C(O)NOc1ccccc1:

- C-O: O=[C]NOc1ccccc1 + [OH] (hydroxyl radical), 107.3
- C-N: O=[C]O + [NH]Oc1ccccc1, 78.5
- N-O: [NH]C(=O)O + [O]c1ccccc1 (phenoxy radical), 39.1
- C-O: [O]NC(=O)O + [c]1ccccc1 (phenyl radical), 71.1
- O-H: [O]C(=O)NOc1ccccc1 + [H] (hydrogen atom), 110.7
- N-H: O=C(O)[N]Oc1ccccc1 + [H] (hydrogen atom), 87.5
- C-H: O=C(O)NOc1[c]cccc1 + [H] (hydrogen atom), 114.0
- C-H: O=C(O)NOc1c[c]ccc1 + [H] (hydrogen atom), 112.7
- C-H: O=C(O)NOc1cc[c]cc1 + [H] (hydrogen atom), 113.7

COC(=O)C1CCCC1C(=O)N=[N+]=[N-]:

- C-O: [CH3] (methyl radical) + [N-]=[N+]=NC(=O)C1CCCC1C([O])=O, 87.6
- C-O: C[O] (methoxy radical) + [N-]=[N+]=NC(=O)C1CCCC1[C]=O, 100.4
- C-C: CO[C]=O + [N-]=[N+]=NC(=O)C1[CH]CCC1, 90.5
- C-C: COC(=O)C1[CH]CCC1 + [N-]=[N+]=N[C]=O, 87.4
- C-N: COC(=O)C1CCCC1[C]=O + [N]=[N+]=[N-], 78.5
- C-H: [CH2]OC(=O)C1CCCC1C(=O)N=[N+]=[N-] + [H] (hydrogen atom), 99.6
- C-H: COC(=O)[C]1CCCC1C(=O)N=[N+]=[N-] + [H] (hydrogen atom), 90.5
- C-H: COC(=O)C1[CH]CCC1C(=O)N=[N+]=[N-] + [H] (hydrogen atom), 97.7
- C-H: COC(=O)C1C[CH]CC1C(=O)N=[N+]=[N-] + [H] (hydrogen atom), 96.9
- C-H: COC(=O)C1CC[CH]C1C(=O)N=[N+]=[N-] + [H] (hydrogen atom), 97.3
- C-H: COC(=O)C1CCC[C]1C(=O)N=[N+]=[N-] + [H] (hydrogen atom), 89.0

C#CCNCC:

- C-C: [C]#C + [CH2]NCC, 116.6
- C-N: C#C[CH2] + CC[NH], 70.7
- C-N: C#CC[NH] + [CH2]C (ethyl radical), 83.9
- C-C: C#CCN[CH2] + [CH3] (methyl radical), 83.7
- C-H: [C]#CCNCC + [H] (hydrogen atom), 132.4
- C-H: C#C[CH]NCC + [H] (hydrogen atom), 81.3
- N-H: C#CC[N]CC + [H] (hydrogen atom), 96.2
- C-H: C#CCN[CH]C + [H] (hydrogen atom), 92.9
- C-H: C#CCNC[CH2] + [H] (hydrogen atom), 101.7

O=S(=O)(NCO)c1cccc(F)c1:

- N-S: O=[S](=O)c1cccc(F)c1 + [NH]CO, 76.0
- C-N: [NH]S(=O)(=O)c1cccc(F)c1 + [CH2]O, 92.2
- C-O: [CH2]NS(=O)(=O)c1cccc(F)c1 + [OH] (hydroxyl radical), 95.1
- C-S: O=[S](=O)NCO + Fc1c[c]ccc1, 86.2
- C-F: O=S(=O)(NCO)c1c[c]ccc1 + [F] (fluorine atom), 126.1
- N-H: O=S(=O)([N]CO)c1cccc(F)c1 + [H] (hydrogen atom), 105.3
- C-H: O=S(=O)(N[CH]O)c1cccc(F)c1 + [H] (hydrogen atom), 95.1
- O-H: [O]CNS(=O)(=O)c1cccc(F)c1 + [H] (hydrogen atom), 107.7
- C-H: O=S(=O)(NCO)c1[c]ccc(F)c1 + [H] (hydrogen atom), 115.5
- C-H: O=S(=O)(NCO)c1c[c]cc(F)c1 + [H] (hydrogen atom), 113.6
- C-H: O=S(=O)(NCO)c1cc[c]c(F)c1 + [H] (hydrogen atom), 115.7
- C-H: O=S(=O)(NCO)c1[c]c(F)ccc1 + [H] (hydrogen atom), 117.2